Computed positions (Å), relaxed positions (Å), forces (kcal/mol/Å, ±0.2) and work on the way back, half of force times distance (kcal/mol), distorted molecules. Atoms in the order of the SMILES, hydrogens last

## COC(COc1ccccc1)(CC(=O)O)OC

atom,x (Å),y (Å),z (Å),x0 (Å),y0 (Å),z0 (Å),Fx (kcal/mol/Å),Fy (kcal/mol/Å),Fz (kcal/mol/Å),work (kcal/mol)
C1,3.009,0.432,-0.869,3.045,0.469,-0.846,46.0,53.8,69.8,2.6
O2,1.888,1.090,-0.304,1.910,1.130,-0.302,3.8,6.8,-10.2,0.2
C3,1.184,0.354,0.645,1.194,0.394,0.649,2.3,35.2,9.0,0.7
C4,0.805,-1.016,0.138,0.826,-1.009,0.154,39.1,-18.3,-7.6,0.3
O5,0.362,-0.955,-1.220,0.373,-0.973,-1.184,2.6,-2.7,32.9,0.6
C6,-0.975,-1.054,-1.461,-0.956,-1.067,-1.490,12.9,-1.8,-36.6,0.7
C7,-1.244,-0.997,-2.848,-1.241,-0.996,-2.855,-7.2,3.5,-1.0,0.0
C8,-2.558,-1.082,-3.279,-2.551,-1.088,-3.296,25.1,1.4,-21.4,0.3
C9,-3.576,-1.251,-2.374,-3.593,-1.251,-2.385,-36.8,-0.6,-3.4,0.3
C10,-3.321,-1.300,-1.031,-3.300,-1.317,-1.032,34.0,-2.9,13.6,0.4
C11,-1.983,-1.231,-0.546,-1.986,-1.226,-0.569,-35.6,3.7,-34.3,0.5
C12,-0.013,1.283,0.947,-0.027,1.275,0.939,-10.1,-22.5,0.5,0.2
C13,-0.747,0.880,2.204,-0.737,0.872,2.202,11.0,-0.9,-7.2,0.1
O14,-1.201,-0.208,2.420,-1.214,-0.210,2.432,-6.9,-12.2,0.4,0.1
O15,-0.811,1.860,3.105,-0.799,1.883,3.091,11.2,23.9,-11.0,0.4
O16,1.956,0.144,1.804,1.959,0.138,1.802,4.7,-16.2,2.6,0.1
C17,2.550,1.281,2.419,2.539,1.284,2.411,-13.6,0.3,3.7,0.1
H18,3.663,0.034,-0.044,3.668,0.045,-0.058,-14.5,0.7,-18.5,0.1
H19,3.615,1.191,-1.367,3.607,1.230,-1.380,-6.9,0.5,-0.6,0.0
H20,2.741,-0.278,-1.532,2.744,-0.313,-1.542,-21.1,-57.2,-48.3,1.2
H21,1.751,-1.640,0.139,1.730,-1.613,0.163,-25.1,15.0,-0.4,0.5
H22,0.131,-1.450,0.851,0.111,-1.458,0.838,-12.1,-8.7,-1.0,0.2
H23,-0.434,-0.869,-3.577,-0.421,-0.872,-3.547,-6.6,-1.4,13.5,0.2
H24,-2.770,-1.023,-4.346,-2.758,-1.033,-4.356,0.5,-1.2,6.8,0.0
H25,-4.598,-1.337,-2.744,-4.614,-1.322,-2.729,5.6,1.5,4.3,0.0
H26,-4.108,-1.417,-0.318,-4.096,-1.438,-0.311,-8.3,-1.5,5.9,0.0
H27,-1.826,-1.276,0.480,-1.799,-1.261,0.492,8.0,-0.8,34.8,0.3
H28,0.297,2.301,0.973,0.291,2.311,1.002,9.8,15.4,5.2,0.1
H29,-0.701,1.208,0.118,-0.724,1.182,0.105,-6.7,-2.9,-5.8,0.2
H30,-1.272,1.539,3.869,-1.276,1.537,3.857,-10.5,-10.4,14.7,-0.1
H31,1.776,1.939,2.830,1.781,1.954,2.818,4.2,1.5,-3.2,0.0
H32,3.146,0.920,3.252,3.153,0.910,3.225,-0.3,-4.3,-2.1,0.0
H33,3.187,1.826,1.735,3.160,1.832,1.705,1.5,3.3,-5.1,0.1

Sum of the work: 10.1 kcal/mol. Energy above the relaxed shape: 9.9 kcal/mol

## C#CCC[C@H](OC(C)=O)c1ccc(C#N)cc1

atom,x (Å),y (Å),z (Å),x0 (Å),y0 (Å),z0 (Å),Fx (kcal/mol/Å),Fy (kcal/mol/Å),Fz (kcal/mol/Å),work (kcal/mol)
C1,1.241,3.292,2.095,1.241,3.292,2.095,-0.5,-0.3,-1.6,0.0
C2,0.905,3.046,0.964,0.905,3.046,0.964,0.7,0.2,1.3,0.0
C3,0.517,2.705,-0.404,0.517,2.705,-0.404,-0.3,0.4,-0.6,0.0
C4,1.244,1.466,-0.932,1.244,1.466,-0.932,0.1,0.9,0.9,0.0
C5,1.003,0.236,-0.071,1.003,0.236,-0.071,-1.7,2.2,-3.4,0.0
O6,1.758,-0.821,-0.694,1.758,-0.821,-0.694,-26.0,35.8,9.7,0.0
C7,2.007,-1.891,0.094,2.007,-1.891,0.094,-18.1,59.2,-0.6,0.0
C8,2.803,-2.648,-0.812,2.798,-2.927,-0.645,9.3,-174.4,114.0,33.8
O9,1.646,-1.967,1.238,1.646,-1.967,1.238,8.1,-13.7,-9.6,0.0
C10,-0.454,-0.133,0.014,-0.454,-0.133,0.014,-0.2,0.7,0.2,0.0
C11,-1.109,-0.669,-1.095,-1.109,-0.669,-1.095,-0.5,0.0,0.7,0.0
C12,-2.463,-0.965,-1.036,-2.463,-0.965,-1.036,-0.1,-0.1,-0.6,0.0
C13,-3.174,-0.715,0.139,-3.174,-0.715,0.139,-0.2,-0.1,0.5,0.0
C14,-4.576,-1.013,0.201,-4.576,-1.013,0.201,-0.4,-0.2,-0.3,0.0
N15,-5.708,-1.253,0.244,-5.708,-1.253,0.244,0.6,0.2,0.1,0.0
C16,-2.524,-0.181,1.253,-2.524,-0.181,1.253,-0.6,0.0,0.0,0.0
C17,-1.168,0.103,1.185,-1.168,0.103,1.185,0.3,-0.1,-0.3,0.0
H18,1.532,3.526,3.089,1.532,3.526,3.089,0.2,0.1,0.4,0.0
H19,-0.562,2.544,-0.437,-0.562,2.544,-0.437,0.1,0.1,0.0,0.0
H20,0.733,3.551,-1.058,0.733,3.551,-1.058,-0.2,0.0,0.2,0.0
H21,2.318,1.653,-0.969,2.318,1.653,-0.969,-0.4,-0.2,0.1,0.0
H22,0.905,1.261,-1.948,0.905,1.261,-1.948,-0.1,-0.1,-0.1,0.0
H23,1.391,0.396,0.934,1.391,0.396,0.934,0.2,0.0,0.4,0.0
H24,2.783,-3.856,-0.086,2.783,-3.856,-0.086,3.9,67.0,-44.0,0.0
H25,3.826,-2.581,-0.746,3.826,-2.581,-0.746,50.7,23.1,-7.5,0.0
H26,2.395,-3.071,-1.643,2.395,-3.071,-1.643,-25.3,-0.8,-59.9,0.0
H27,-0.555,-0.865,-2.002,-0.555,-0.865,-2.002,0.3,0.0,-0.4,0.0
H28,-2.974,-1.383,-1.891,-2.974,-1.383,-1.891,0.2,0.1,0.2,0.0
H29,-3.080,0.001,2.161,-3.080,0.001,2.161,-0.1,-0.1,0.0,0.0
H30,-0.657,0.508,2.048,-0.657,0.508,2.048,0.0,0.1,0.1,0.0

Sum of the work: 33.8 kcal/mol. Energy above the relaxed shape: 44.9 kcal/mol